## Computed isomers (gas phase, 298.15 K)

### C15H13Cl (±0.011 eV)

isomer                       ΔH relative to the lowest isomer listed (eV)
ClC/C=C\c1cccc(-c2ccccc2)c1  0.040
ClC/C=C/c1cccc(-c2ccccc2)c1  0.000

### C18H30N6 (±0.04 eV)

isomer                                                   ΔH relative to the lowest isomer listed (eV)
NN[C@@]1(CCCc2cc3c(nn2)CCC3)CCC[C@@H]2CNCN[C@H]21        1.185
Cc1cc(N(C)C)cc(C[C@@](C)(CCN)n2ncnn2)c1C(C)C             0.851
C[C@@H](C1NCCCN1)[C@@]12CCC[C@@H]1C[C@@H](NCc1cncnc1)N2  0.000